Geometry (computed, gas phase, Å, at the energy minimum):

16
C6H5BN2O2
N -0.68 2.98 1.50
C -0.78 1.13 -1.40
H 1.14 -2.39 1.09
C -0.64 0.09 -2.30
H 1.00 -0.12 3.58
C -0.36 0.95 -0.08
H -1.21 2.08 -1.70
H 0.04 -1.94 -2.51
C -0.09 -1.10 -1.84
O 1.19 -1.92 1.93
C 0.19 -0.28 0.30
B 0.71 -0.67 1.75
H -0.95 0.19 -3.32
O 0.66 0.23 2.75
C -0.52 2.05 0.83
N 0.31 -1.29 -0.58
SMILES: N#Cc1cccnc1B(O)O